**Bonds broken and formed (computed, isolated molecules, 298.15 K, bond dissociation enthalpies in kJ/mol, from a machine-learned potential, ±2 kJ/mol)**

C=CCc1cccc(C(C)(C)C)c1 + [H][H] (hydrogen) → Cc1cccc(C(C)(C)C)c1 + C=C (ethylene): ΔH -31 kJ/mol
  broken: C-C in C=CCc1cccc(C(C)(C)C)c1 370, H-H in [H][H] (hydrogen) 435
  formed: C-H in Cc1cccc(C(C)(C)C)c1 374, C-H in C=C (ethylene) 462

BrC=CC1CCC1 + ClCl (chlorine) → ClC1CC(C=CBr)C1 + Cl (hydrogen chloride): ΔH -134 kJ/mol
  broken: C-H in BrC=CC1CCC1 420, Cl-Cl in ClCl (chlorine) 242
  formed: C-Cl in ClC1CC(C=CBr)C1 365, H-Cl in Cl (hydrogen chloride) 431

O=C1CC(Cc2ccccc2)CCN1CO + OO (hydrogen peroxide) → OCO + O=C1CC(Cc2ccccc2)CCN1O: ΔH -104 kJ/mol
  broken: C-N in O=C1CC(Cc2ccccc2)CCN1CO 400, O-O in OO (hydrogen peroxide) 210
  formed: C-O in OCO 413, N-O in O=C1CC(Cc2ccccc2)CCN1O 301